Vibrations of CS[C@H]1CCC[C@@H]2CCCC[C@H]21, C11H20S, computed (gas phase, harmonic):

Vibrational wavenumbers, cm⁻¹: 35, 79, 120, 160, 174, 196, 232, 255, 306, 326, 359, 361, 413, 441, 469, 526, 549, 610, 704, 747, 788, 839, 852, 861, 876, 893, 914, 928, 974, 979, 1000, 1002, 1024, 1056, 1074, 1074, 1079, 1114, 1128, 1137, 1169, 1184, 1205, 1242, 1264, 1272, 1290, 1295, 1315, 1332, 1335, 1341, 1356, 1371, 1372, 1382, 1386, 1391, 1394, 1402, 1406, 1473, 1484, 1489, 1491, 1492, 1492, 1495, 1502, 1507, 2962, 2991, 3001, 3010, 3010, 3016, 3022, 3026, 3028, 3039, 3040, 3059, 3065, 3070, 3074, 3075, 3081, 3087, 3125, 3142
Zero-point energy: 184.0 kcal/mol
Entropy at 298.15 K (vibrations below 60 cm^-1 counted as 60): 448.6 J/(mol K)
Rotational constants (GHz): 1.252, 0.626, 0.482